**Computed heats of reaction (isolated molecules, 298.15 K, ±0.7 kcal/mol)**

reaction,heat of reaction (kcal/mol),ΔG (kcal/mol)
C=CC(CO)NC=CCC(C)=O + chlorine (ClCl) = C=CC(CO)NC=CCC(=O)CCl + hydrogen chloride (Cl),-23.5,-22.7
C=CC(CO)NC=CS(C)(=O)=O + water (O) = CC(O)C(CO)NC=CS(C)(=O)=O,-13.1,-1.0
C=CC(COC)NC=CC + chlorine (ClCl) = C=CC(COC)NC=CCCl + hydrogen chloride (Cl),-29.8,-28.9
C=CC(COC)NC=CC=O + methanol (CO) = C=CC(COC)NC=CC(O)OC,-0.8,12.1
C=CC(COC)NC=CCF + hydrogen bromide (Br) = C=CC(COC)NC(Br)CCF,-15.9,-5.0
C=CC(Cc1ccccc1)NC=CC(C)(C)C + chlorine (ClCl) = C=CC(Cc1ccccc1)NC=CC(C)(C)CCl + hydrogen chloride (Cl),-29.4,-28.4
C=CC(Cl)NC=CCC(=O)O + hydrogen chloride (Cl) = C=CC(Cl)NCC(Cl)CC(=O)O,-10.0,0.3
C=CC(F)NC=CCF + hydrogen chloride (Cl) = C=CC(F)NCC(Cl)CF,-9.8,1.3